Isomers (computed, gas phase, 298.15 K, ±0.2 kcal/mol)

C5H6ClN:

{"isomer": "C#C[C@@H]1N[C@H]1CCl", "enthalpy_above_the_lowest_of_these_kcal_per_mol": 0.0}
{"isomer": "C#C[C@@H]1N[C@@H]1CCl", "enthalpy_above_the_lowest_of_these_kcal_per_mol": 0.8}

C18H25NS:

{"isomer": "c1cnc2c(c1)CC[C@@H](C[C@@H]1CC[C@@H]3SCCC[C@@H]13)C2", "enthalpy_above_the_lowest_of_these_kcal_per_mol": 0.0}
{"isomer": "c1cnc2c(c1)CC[C@@H](C[C@@H]1CC[C@H]3SCCC[C@@H]13)C2", "enthalpy_above_the_lowest_of_these_kcal_per_mol": 1.7}
{"isomer": "c1cnc2c(c1)CC[C@@H](C[C@@H]1CC[C@H]3SCCC[C@H]13)C2", "enthalpy_above_the_lowest_of_these_kcal_per_mol": 1.9}
{"isomer": "c1cnc2c(c1)CC[C@@H](C[C@@H]1CC[C@@H]3SCCC[C@H]13)C2", "enthalpy_above_the_lowest_of_these_kcal_per_mol": 2.3}

C6H9N3O4S:

{"isomer": "CS(=O)(=O)[C@@H]1CO[C@@H](C(=O)N=[N+]=[N-])C1", "enthalpy_above_the_lowest_of_these_kcal_per_mol": 0.0}
{"isomer": "CS(=O)(=O)[C@@H]1CO[C@H](C(=O)N=[N+]=[N-])C1", "enthalpy_above_the_lowest_of_these_kcal_per_mol": 0.2}